Enthalpies of homolysis, calculated (gas phase, 298.15 K, from a machine-learned potential, ±0.02 eV):

C1CC2NCSCC2N1

bond: radicals formed, enthalpy of homolysis (eV)
- C-H: [CH]1CNC2CSCNC12 + [H] (hydrogen atom), 4.185
- N-H: C1CC2[N]CSCC2N1 + [H] (hydrogen atom), 4.028
- C-H: [CH]1SCNC2CCNC12 + [H] (hydrogen atom), 4.015
- C-H: C1C[C]2NCSCC2N1 + [H] (hydrogen atom), 4.003
- N-H: C1CC2NCSCC2[N]1 + [H] (hydrogen atom), 3.980
- C-H: [CH]1NC2CCNC2CS1 + [H] (hydrogen atom), 3.897
- C-H: [CH]1CC2NCSCC2N1 + [H] (hydrogen atom), 3.851
- C-H: C1CC2NCSC[C]2N1 + [H] (hydrogen atom), 3.845

C1CC2NSCC12

- C-H: C1CC2CSN[C]12 + [H] (hydrogen atom), 4.401
- C-H: C1CC2NSC[C]12 + [H] (hydrogen atom), 4.372
- C-H: [CH]1CC2CSNC12 + [H] (hydrogen atom), 4.333
- C-H: [CH]1CC2NSCC12 + [H] (hydrogen atom), 4.327
- C-H: [CH]1SNC2CCC12 + [H] (hydrogen atom), 3.985
- N-H: C1CC2[N]SCC12 + [H] (hydrogen atom), 3.484

C1CC2OCC2S1

- C-H: C1CC2OC[C]2S1 + [H] (hydrogen atom), 4.392
- C-H: [CH]1CSC2COC12 + [H] (hydrogen atom), 4.363
- C-H: C1C[C]2OCC2S1 + [H] (hydrogen atom), 4.264
- C-H: [CH]1OC2CCSC12 + [H] (hydrogen atom), 4.104
- C-H: [CH]1CC2OCC2S1 + [H] (hydrogen atom), 4.068

C1CC2OCCC2CN1

- C-H: [CH]1CNCC2CCOC12 + [H] (hydrogen atom), 4.382
- C-H: C1CC2OCC[C]2CN1 + [H] (hydrogen atom), 4.287
- C-H: [CH]1COC2CCNCC12 + [H] (hydrogen atom), 4.279
- N-H: C1CC2OCCC2C[N]1 + [H] (hydrogen atom), 4.124
- C-H: C1C[C]2OCCC2CN1 + [H] (hydrogen atom), 4.063
- C-H: [CH]1CC2OCCC2CN1 + [H] (hydrogen atom), 4.049
- C-H: [CH]1CC2CNCCC2O1 + [H] (hydrogen atom), 4.045
- C-H: [CH]1NCCC2OCCC12 + [H] (hydrogen atom), 3.970

C1CC2OCCC2N1

- C-H: [CH]1COC2CCNC12 + [H] (hydrogen atom), 4.329
- C-H: [CH]1CNC2CCOC12 + [H] (hydrogen atom), 4.328
- C-H: C1C[C]2OCCC2N1 + [H] (hydrogen atom), 4.191
- C-H: C1CC2OCC[C]2N1 + [H] (hydrogen atom), 4.099
- C-H: [CH]1CC2NCCC2O1 + [H] (hydrogen atom), 4.089
- N-H: C1CC2OCCC2[N]1 + [H] (hydrogen atom), 4.050
- C-H: [CH]1CC2OCCC2N1 + [H] (hydrogen atom), 4.046

C1CC2OCOC2C1

- C-H: [CH]1CC2OCOC2C1 + [H] (hydrogen atom), 4.342
- C-H: [CH]1CCC2OCOC12 + [H] (hydrogen atom), 4.331
- C-H: C1C[C]2OCOC2C1 + [H] (hydrogen atom), 4.251
- C-H: [CH]1OC2CCCC2O1 + [H] (hydrogen atom), 4.077

C1CC2OCOC2CN1

- C-H: [CH]1CNCC2OCOC12 + [H] (hydrogen atom), 4.270
- C-H: C1CC2OCO[C]2CN1 + [H] (hydrogen atom), 4.154
- N-H: C1CC2OCOC2C[N]1 + [H] (hydrogen atom), 4.114
- C-H: C1C[C]2OCOC2CN1 + [H] (hydrogen atom), 4.099
- C-H: [CH]1CC2OCOC2CN1 + [H] (hydrogen atom), 4.029
- C-H: [CH]1OC2CCNCC2O1 + [H] (hydrogen atom), 4.019
- C-H: [CH]1NCCC2OCOC12 + [H] (hydrogen atom), 3.908